**Vibrations (computed, isolated molecules, harmonic)**

**O=C(CF)c1cccc(F)c1, C8H6F2O**

Harmonic vibrations (cm^-1): 43, 78, 123, 162, 237, 249, 364, 406, 442, 500, 519, 536, 571, 674, 703, 718, 813, 898, 917, 933, 1002, 1010, 1019, 1077, 1095, 1108, 1174, 1224, 1267, 1306, 1335, 1346, 1395, 1471, 1496, 1526, 1639, 1656, 1746, 3056, 3144, 3200, 3217, 3223, 3231
Zero-point energy: 77.0 kcal/mol
Entropy at 298.15 K (vibrations below 60 cm^-1 counted as 60): 403.4 J/(mol K)
Rotational constants (GHz): 1.768, 0.811, 0.578

**C=C[C@H](CC#N)OC#N, C6H6N2O**

Harmonic vibrations (cm^-1): 54, 66, 72, 129, 176, 302, 320, 344, 368, 431, 506, 574, 656, 729, 835, 861, 943, 978, 1013, 1017, 1071, 1131, 1185, 1265, 1316, 1337, 1349, 1381, 1466, 1475, 1697, 2303, 2306, 3075, 3086, 3129, 3153, 3177, 3251
Zero-point energy: 69.4 kcal/mol
Entropy at 298.15 K (vibrations below 60 cm^-1 counted as 60): 403.3 J/(mol K)
Rotational constants (GHz): 2.498, 1.141, 0.918